Vibrations (computed, gas phase, harmonic):

CS(=O)(=O)[C@@H](NC=O)C(=O)O, C4H7NO5S:

Harmonic vibrations (cm^-1): 59, 80, 94, 150, 180, 198, 209, 245, 278, 327, 359, 378, 474, 510, 521, 565, 572, 699, 730, 781, 792, 843, 954, 977, 994, 1036, 1104, 1152, 1202, 1245, 1274, 1324, 1361, 1372, 1416, 1430, 1444, 1456, 1524, 1757, 1842, 3040, 3067, 3068, 3175, 3196, 3546, 3591
Zero-point energy: 339 kJ/mol
Entropy at 298.15 K (vibrations below 60 cm^-1 counted as 60): 438.2 J/(mol K)
Rotational constants (GHz): 1.148, 1.023, 0.665

COCOC(=O)NCCc1ccccc1, C11H15NO3:

Harmonic vibrations (cm^-1): 20, 28, 38, 48, 92, 102, 112, 132, 196, 222, 270, 338, 359, 411, 416, 429, 498, 501, 560, 571, 596, 629, 684, 712, 764, 782, 784, 849, 859, 906, 935, 963, 968, 987, 1006, 1015, 1019, 1050, 1058, 1106, 1130, 1148, 1173, 1184, 1199, 1203, 1217, 1233, 1253, 1284, 1331, 1351, 1356, 1367, 1372, 1411, 1452, 1481, 1486, 1490, 1492, 1496, 1505, 1510, 1519, 1534, 1632, 1654, 1792, 3028, 3046, 3068, 3076, 3097, 3099, 3135, 3153, 3165, 3166, 3171, 3187, 3196, 3208, 3641
Zero-point energy: 662 kJ/mol
Entropy at 298.15 K (vibrations below 60 cm^-1 counted as 60): 513.1 J/(mol K)
Rotational constants (GHz): 1.154, 0.315, 0.292

N#C[C@@H](N)Cc1ccncc1, C8H9N3:

Harmonic vibrations (cm^-1): 43, 78, 98, 162, 228, 258, 303, 338, 386, 409, 500, 524, 573, 677, 681, 763, 771, 823, 875, 884, 892, 939, 983, 1006, 1009, 1018, 1094, 1109, 1134, 1174, 1231, 1240, 1248, 1281, 1333, 1373, 1380, 1404, 1447, 1486, 1532, 1610, 1649, 1665, 2279, 3063, 3079, 3121, 3172, 3178, 3194, 3199, 3503, 3591
Zero-point energy: 425 kJ/mol
Entropy at 298.15 K (vibrations below 60 cm^-1 counted as 60): 410.1 J/(mol K)
Rotational constants (GHz): 2.008, 0.810, 0.674

C=C/N=C/C=C/c1ccco1, C9H9NO:

Harmonic vibrations (cm^-1): 50, 68, 106, 115, 180, 210, 292, 294, 372, 391, 548, 574, 604, 676, 722, 754, 772, 815, 866, 884, 899, 919, 947, 964, 970, 988, 1011, 1034, 1103, 1174, 1182, 1194, 1231, 1283, 1304, 1316, 1328, 1370, 1429, 1441, 1521, 1592, 1632, 1670, 1691, 3012, 3088, 3166, 3169, 3201, 3259, 3265, 3270, 3293
Zero-point energy: 414 kJ/mol
Entropy at 298.15 K (vibrations below 60 cm^-1 counted as 60): 419.5 J/(mol K)
Rotational constants (GHz): 6.286, 0.352, 0.333

C=C/N=C/C=C\c1ccco1, C9H9NO:

Harmonic vibrations (cm^-1): 47, 79, 81, 143, 182, 199, 266, 278, 428, 478, 524, 604, 623, 672, 725, 751, 762, 794, 835, 884, 900, 919, 942, 970, 972, 994, 1013, 1034, 1101, 1109, 1182, 1190, 1239, 1246, 1316, 1326, 1359, 1419, 1430, 1444, 1523, 1586, 1624, 1661, 1686, 3092, 3100, 3165, 3174, 3194, 3259, 3264, 3271, 3293
Zero-point energy: 415 kJ/mol
Entropy at 298.15 K (vibrations below 60 cm^-1 counted as 60): 418.9 J/(mol K)
Rotational constants (GHz): 3.248, 0.473, 0.413